Bond strengths, computed (gas phase, 298.15 K, machine-learned potential, ±0.4 kcal/mol)

**CN(C)N1CC1Cl**

bond: radicals formed; bond dissociation enthalpy (kcal/mol)
C-N: methyl radical ([CH3]) + C[N]N1CC1Cl; 71.5
N-N: C[N]C + ClC1C[N]1; 60.5
C-Cl: CN(C)N1[CH]C1 + chlorine atom ([Cl]); 89.8
C-H: [CH2]N(C)N1CC1Cl + hydrogen atom ([H]); 95.9
C-H: CN(C)N1[CH]C1Cl + hydrogen atom ([H]); 105.7
C-H: CN(C)N1C[C]1Cl + hydrogen atom ([H]); 103.8

**CN1CC1C(=O)O**

C-N: methyl radical ([CH3]) + O=C(O)C1C[N]1; 79.8
C-C: CN1[CH]C1 + O=[C]O; 98.6
C-O: CN1CC1[C]=O + hydroxyl radical ([OH]); 110.4
C-H: [CH2]N1CC1C(=O)O + hydrogen atom ([H]); 97.8
C-H: CN1[CH]C1C(=O)O + hydrogen atom ([H]); 105.7
C-H: CN1C[C]1C(=O)O + hydrogen atom ([H]); 101.6
O-H: CN1CC1C([O])=O + hydrogen atom ([H]); 111.0

**CN1CC1S(C)(=O)=O**

C-N: methyl radical ([CH3]) + CS(=O)(=O)C1C[N]1; 77.6
C-S: CN1[CH]C1 + C[S](=O)=O; 75.1
C-S: CN1CC1[S](=O)=O + methyl radical ([CH3]); 72.9
C-H: [CH2]N1CC1S(C)(=O)=O + hydrogen atom ([H]); 97.5
C-H: CN1[CH]C1S(C)(=O)=O + hydrogen atom ([H]); 105.5
C-H: CN1C[C]1S(C)(=O)=O + hydrogen atom ([H]); 101.6
C-H: [CH2]S(=O)(=O)C1CN1C + hydrogen atom ([H]); 104.1

**COC(=O)N1CC1**

C-O: methyl radical ([CH3]) + [O]C(=O)N1CC1; 84.0
C-O: methoxy radical (C[O]) + O=[C]N1CC1; 97.6
C-N: CO[C]=O + C1C[N]1; 86.1
C-H: [CH2]OC(=O)N1CC1 + hydrogen atom ([H]); 96.8
C-H: COC(=O)N1[CH]C1 + hydrogen atom ([H]); 103.1